# Electron affinities of radicals (computed, gas phase, 298.15 K, from a machine-learned potential, ±2 kJ/mol)

| radical | anion | electron affinity (kJ/mol) |
| --- | --- | --- |
| CC(C)CNC(=O)[CH]C=O | CC(C)CNC(=O)[CH-]C=O | 278.5 |
| CC(C)C[N]C(=O)CC=O | CC(C)C[N-]C(=O)CC=O | 304.1 |